Bond strengths, calculated (isolated molecules, 298.15 K, ±2 kJ/mol)

CC#CS(C)=O

bond: radicals formed | bond dissociation enthalpy (kJ/mol)
C-C: methyl radical ([CH3]) + [C]#CS(C)=O | 508.7
C-S: [C]#CC + C[S]=O | 340.3
C-S: CC#C[S]=O + methyl radical ([CH3]) | 209.8
C-H: [CH2]C#CS(C)=O + hydrogen atom ([H]) | 378.8
C-H: [CH2]S(=O)C#CC + hydrogen atom ([H]) | 430.9

CC(C)CC=CC1CC1

C-C: methyl radical ([CH3]) + C[CH]CC=CC1CC1 | 371.9
C-C: isopropyl radical (C[CH]C) + [CH2]C=CC1CC1 | 303.1
C-C: [CH2]C(C)C + [CH]=CC1CC1 | 424.7
C-C: [CH]=CCC(C)C + [CH]1CC1 | 464.8
C-H: [CH2]C(C)CC=CC1CC1 + hydrogen atom ([H]) | 425.5
C-H: C[C](C)CC=CC1CC1 + hydrogen atom ([H]) | 407.1
C-H: CC(C)[CH]C=CC1CC1 + hydrogen atom ([H]) | 360.7
C-H: CC(C)C[C]=CC1CC1 + hydrogen atom ([H]) | 454.1
C-H: CC(C)CC=[C]C1CC1 + hydrogen atom ([H]) | 451.7
C-H: CC(C)CC=C[C]1CC1 + hydrogen atom ([H]) | 400.7
C-H: CC(C)CC=CC1[CH]C1 + hydrogen atom ([H]) | 457.0

CC(=O)Oc1cnc(O)cn1

C-C: methyl radical ([CH3]) + O=[C]Oc1cnc(O)cn1 | 391.5
C-O: acetyl radical (C[C]=O) + [O]c1cnc(O)cn1 | 315.8
C-O: CC([O])=O + Oc1cn[c]cn1 | 412.2
C-O: CC(=O)Oc1cn[c]cn1 + hydroxyl radical ([OH]) | 478.8
C-H: [CH2]C(=O)Oc1cnc(O)cn1 + hydrogen atom ([H]) | 412.8
C-H: CC(=O)Oc1[c]nc(O)cn1 + hydrogen atom ([H]) | 458.3
O-H: CC(=O)Oc1cnc([O])cn1 + hydrogen atom ([H]) | 393.7
C-H: CC(=O)Oc1cnc(O)[c]n1 + hydrogen atom ([H]) | 456.6

O=COCC1CO1

C-O: formyl radical ([CH]=O) + [O]CC1CO1 | 418.2
C-O: [O]C=O + [CH2]C1CO1 | 369.1
C-C: [CH2]OC=O + [CH]1CO1 | 396.5
C-H: O=[C]OCC1CO1 + hydrogen atom ([H]) | 415.4
C-H: O=CO[CH]C1CO1 + hydrogen atom ([H]) | 402.7
C-H: O=COC[C]1CO1 + hydrogen atom ([H]) | 432.7
C-H: O=COCC1[CH]O1 + hydrogen atom ([H]) | 433.3

COc1ccc2ccc(NC(C)=O)cc2n1

C-O: methyl radical ([CH3]) + CC(=O)Nc1ccc2ccc([O])nc2c1 | 310.9
C-O: methoxy radical (C[O]) + CC(=O)Nc1ccc2cc[c]nc2c1 | 439.0
C-N: COc1ccc2cc[c]cc2n1 + CC([NH])=O | 460.0
C-N: COc1ccc2ccc([NH])cc2n1 + acetyl radical (C[C]=O) | 345.2
C-C: COc1ccc2ccc(N[C]=O)cc2n1 + methyl radical ([CH3]) | 367.7
C-H: [CH2]Oc1ccc2ccc(NC(C)=O)cc2n1 + hydrogen atom ([H]) | 412.1
C-H: COc1[c]cc2ccc(NC(C)=O)cc2n1 + hydrogen atom ([H]) | 480.2
C-H: COc1c[c]c2ccc(NC(C)=O)cc2n1 + hydrogen atom ([H]) | 472.4
C-H: COc1ccc2[c]cc(NC(C)=O)cc2n1 + hydrogen atom ([H]) | 472.1
C-H: COc1ccc2c[c]c(NC(C)=O)cc2n1 + hydrogen atom ([H]) | 475.2
N-H: COc1ccc2ccc([N]C(C)=O)cc2n1 + hydrogen atom ([H]) | 401.9
C-H: [CH2]C(=O)Nc1ccc2ccc(OC)nc2c1 + hydrogen atom ([H]) | 409.7
C-H: COc1ccc2ccc(NC(C)=O)[c]c2n1 + hydrogen atom ([H]) | 482.3

COc1ccc(-c2cc([N+](=O)[O-])n[nH]2)cc1

C-O: methyl radical ([CH3]) + [O]c1ccc(-c2cc([N+](=O)[O-])n[nH]2)cc1 | 271.4
C-O: methoxy radical (C[O]) + O=[N+]([O-])c1cc(-c2cc[c]cc2)[nH]n1 | 430.2
C-C: COc1cc[c]cc1 + O=[N+]([O-])c1c[c][nH]n1 | 536.1
C-H: [CH2]Oc1ccc(-c2cc([N+](=O)[O-])n[nH]2)cc1 + hydrogen atom ([H]) | 410.7
C-H: COc1[c]cc(-c2cc([N+](=O)[O-])n[nH]2)cc1 + hydrogen atom ([H]) | 473.0
C-H: COc1c[c]c(-c2cc([N+](=O)[O-])n[nH]2)cc1 + hydrogen atom ([H]) | 468.2
C-H: COc1ccc(-c2[c]c([N+](=O)[O-])n[nH]2)cc1 + hydrogen atom ([H]) | 513.6
N-H: COc1ccc(C2=CC([N+](=O)[O-])=N[N]2)cc1 + hydrogen atom ([H]) | 417.1
C-N: COc1ccc(-c2c[c]n[nH]2)cc1 + O=[N+][O-] | 312.3

CSCN=CCC1CC1

C-S: methyl radical ([CH3]) + [S]CN=CCC1CC1 | 311.5
C-S: C[S] + [CH2]N=CCC1CC1 | 257.7
C-N: [CH2]SC + [N]=CCC1CC1 | 281.3
C-C: [CH]=NCSC + [CH2]C1CC1 | 368.7
C-C: [CH2]C=NCSC + [CH]1CC1 | 364.3
C-H: [CH2]SCN=CCC1CC1 + hydrogen atom ([H]) | 395.5
C-H: CS[CH]N=CCC1CC1 + hydrogen atom ([H]) | 347.5
C-H: CSCN=[C]CC1CC1 + hydrogen atom ([H]) | 408.4
C-H: CSCN=C[CH]C1CC1 + hydrogen atom ([H]) | 353.2
C-H: CSCN=CC[C]1CC1 + hydrogen atom ([H]) | 446.1
C-H: CSCN=CCC1[CH]C1 + hydrogen atom ([H]) | 455.4

C#CC=CCN(C)C

C-C: [C]#C + [CH]=CCN(C)C | 580.5
C-C: [CH]=CC#C + [CH2]N(C)C | 399.5
C-N: C#CC=C[CH2] + C[N]C | 255.8
C-N: C#CC=CC[N]C + methyl radical ([CH3]) | 330.7
C-H: [C]#CC=CCN(C)C + hydrogen atom ([H]) | 544.6
C-H: C#C[C]=CCN(C)C + hydrogen atom ([H]) | 426.6
C-H: C#CC=[C]CN(C)C + hydrogen atom ([H]) | 462.1
C-H: C#CC=C[CH]N(C)C + hydrogen atom ([H]) | 309.6
C-H: C#CC=CCN([CH2])C + hydrogen atom ([H]) | 387.0